# Enthalpies of isomers of C9H11NS (computed, gas phase, 298.15 K, from a machine-learned potential, ±0.02 eV)

| isomer | ΔH relative to the lowest isomer listed (eV) |
| --- | --- |
| CC(C)(C)c1cscc1C#N | 0.000 |
| CC(C)(C)c1ccc(C#N)s1 | 0.041 |
| CSc1cnccc1C1CC1 | 0.930 |
| CSc1cncc(C2CC2)c1 | 0.943 |
| CSc1ccncc1C1CC1 | 1.039 |